# Geometry and vibrations, calculated (gas phase, Å, at the energy minimum)

## CC(=O)N/C=C/[C@@H]1C[C@H]1OC(F)(F)F, C8H10F3NO2

Vibrational wavenumbers, cm⁻¹: 17, 27, 30, 51, 74, 92, 117, 140, 228, 239, 273, 352, 368, 398, 440, 448, 489, 503, 585, 603, 625, 639, 645, 689, 817, 829, 863, 912, 946, 986, 989, 994, 1011, 1058, 1074, 1105, 1116, 1126, 1188, 1200, 1216, 1236, 1254, 1271, 1306, 1318, 1319, 1357, 1407, 1432, 1479, 1495, 1502, 1536, 1730, 1766, 3058, 3141, 3141, 3153, 3161, 3168, 3190, 3224, 3256, 3649
Zero-point energy: 113.0 kcal/mol
Entropy at 298.15 K (vibrations below 60 cm^-1 counted as 60): 509.2 J/(mol K)
Rotational constants (GHz): 2.032, 0.217, 0.208

24
CC(=O)N/C=C/[C@@H]1C[C@H]1OC(F)(F)F C8H10F3NO2
H 0.2965 0.9350 4.6612
H -1.5000 0.1934 -2.9808
H -1.0721 2.0436 4.8593
H -1.5340 0.6267 0.5883
C -1.2294 0.8631 3.1070
H 0.6633 1.0362 -2.2206
C 0.0759 -1.0539 -2.1173
F 2.2261 -2.6028 -2.7423
O -2.4018 0.8058 2.7962
C 0.1842 0.3335 -1.5522
H -1.8973 -0.4780 -1.3295
N -0.2218 0.7788 2.1784
C -0.7776 1.0483 4.5324
C -0.4791 0.6300 0.8179
F 2.1570 -1.8477 -4.7604
H 0.1724 -1.8991 -1.4518
C 1.8683 -1.5634 -3.5039
C 0.4703 0.5100 -0.1125
H 0.7308 0.8136 2.4934
F 2.6312 -0.5325 -3.1237
C -1.1384 -0.2012 -2.0443
H 1.5164 0.5326 0.1763
H -1.2973 0.3257 5.1556
O 0.5562 -1.2976 -3.4267

## CC(=O)N/C=C/[C@@H]1C[C@@H]1P(C)C, C9H16NOP

Vibrational wavenumbers, cm⁻¹: 23, 36, 46, 56, 80, 112, 139, 181, 197, 208, 210, 245, 265, 293, 323, 356, 453, 492, 496, 520, 622, 644, 663, 698, 730, 822, 831, 843, 862, 883, 909, 931, 966, 972, 980, 994, 1011, 1058, 1067, 1072, 1124, 1169, 1208, 1232, 1252, 1298, 1312, 1315, 1315, 1331, 1400, 1411, 1466, 1468, 1477, 1478, 1481, 1489, 1497, 1545, 1729, 1760, 3023, 3025, 3056, 3111, 3112, 3116, 3126, 3126, 3134, 3136, 3146, 3155, 3164, 3217, 3229, 3647
Zero-point energy: 148.1 kcal/mol
Entropy at 298.15 K (vibrations below 60 cm^-1 counted as 60): 519.3 J/(mol K)
Rotational constants (GHz): 1.745, 0.295, 0.273

28
CC(=O)N/C=C/[C@@H]1C[C@@H]1P(C)C C9H16NOP
H -0.7055 -0.1006 -2.2587
H 0.1138 2.0837 -1.4638
C 0.7951 4.8860 1.3820
P -0.0624 -2.4262 0.6433
H -1.0329 0.3339 0.7998
C -0.7381 0.5875 -0.2135
H 2.0629 -2.7119 -0.5595
O 0.9245 4.2779 -0.9267
C -0.1995 1.7810 -0.4753
C 1.7413 -2.2265 0.3635
H 2.2942 -2.6535 1.1997
C -0.6579 -1.9012 -0.9904
C 0.5896 3.9715 0.2010
H -0.2320 2.5640 1.4456
C -0.2024 -4.2440 0.4256
H -2.6112 -1.6842 -2.0443
H 0.2890 -4.5823 -0.4881
H -1.2540 -4.5254 0.3881
H 0.4677 5.8849 1.1082
H 0.2517 -4.7472 1.2787
H -0.2463 -2.4429 -1.8362
H -2.6799 -1.3663 -0.2491
H 1.9765 -1.1643 0.3045
H 0.2639 4.5592 2.2735
H 1.8603 4.9314 1.6015
N 0.0168 2.7626 0.4934
C -2.0770 -1.4160 -1.1455
C -0.9482 -0.4314 -1.2575

## CC(=O)N/C=C/[C@@H]1C[C@H]1P(C)C, C9H16NOP

Vibrational wavenumbers, cm⁻¹: 13, 32, 37, 55, 78, 101, 140, 166, 194, 200, 226, 244, 250, 307, 349, 359, 410, 453, 506, 569, 628, 638, 685, 721, 729, 809, 826, 832, 870, 895, 926, 951, 966, 969, 988, 1010, 1016, 1058, 1062, 1103, 1126, 1134, 1210, 1226, 1255, 1268, 1314, 1315, 1318, 1330, 1407, 1415, 1465, 1468, 1477, 1480, 1480, 1489, 1495, 1537, 1728, 1762, 3023, 3026, 3058, 3111, 3112, 3125, 3126, 3126, 3129, 3133, 3136, 3143, 3148, 3224, 3230, 3648
Zero-point energy: 148.1 kcal/mol
Entropy at 298.15 K (vibrations below 60 cm^-1 counted as 60): 520.7 J/(mol K)
Rotational constants (GHz): 1.537, 0.316, 0.284

28
CC(=O)N/C=C/[C@@H]1C[C@H]1P(C)C C9H16NOP
H 1.3242 1.1163 -3.1087
H -1.1438 -0.0815 3.6615
C -0.6253 0.1424 -1.6245
C -1.6294 -0.4167 -0.6912
C -0.2857 -2.3562 2.0748
O 3.2458 1.0560 -0.6171
C -2.5948 0.4892 0.0224
H 0.0058 -2.8167 1.1315
H -0.9552 0.3327 -2.6419
C 3.7566 1.8106 -2.8256
H -0.3282 -3.1372 2.8335
C -1.5030 -0.2118 0.7964
H -0.6838 0.4205 1.1223
N 1.5856 0.9404 -2.1554
C 2.8626 1.2374 -1.7559
H 4.0607 2.8093 -2.5208
H 4.6512 1.1965 -2.8927
H -3.6097 0.1421 0.1548
H 0.4718 -1.6248 2.3611
H -2.4783 1.5519 -0.1305
C -2.0333 -0.6892 3.4879
H -2.9110 -0.0442 3.4930
H 1.0295 0.2287 -0.2927
H 3.2806 1.8632 -3.8023
H -2.1359 -1.4059 4.3022
H -2.0497 -1.3709 -0.9891
C 0.6370 0.4076 -1.2823
P -1.9445 -1.5895 1.8896